Distorted molecules, calculated positions (Å) and forces (eV/Å, ±0.009). Atoms in the order of the SMILES, hydrogens last

## CC(=O)NCOC(=O)/C=C\C(F)(F)F

Energy above the relaxed shape: 0.518 eV

atom x y z Fx Fy Fz
C1 1.292 -2.640 2.274 0.006 -0.020 -0.025
C2 1.889 -1.343 1.794 -0.016 -0.014 -0.011
O3 3.055 -1.226 1.477 -0.004 -0.010 0.017
N4 1.007 -0.292 1.730 -0.052 -0.038 0.054
C5 1.382 0.945 1.149 0.253 0.088 -0.270
O6 1.143 0.989 -0.277 -1.192 -0.053 0.661
C7 -0.228 0.987 -0.544 8.416 0.362 -8.126
O8 -1.057 0.955 0.192 -6.947 -0.265 6.440
C9 -0.299 1.032 -2.084 -0.666 -0.040 0.975
C10 -1.450 1.034 -2.756 0.094 -0.004 -0.093
C11 -2.845 0.998 -2.187 0.076 -0.011 -0.212
F12 -3.120 2.056 -1.430 -0.025 0.027 0.082
F13 -3.085 -0.102 -1.476 -0.010 -0.015 0.064
F14 -3.721 1.004 -3.204 -0.005 0.001 0.049
H15 0.912 -3.189 1.412 0.012 0.010 0.018
H16 0.472 -2.482 2.971 -0.012 0.005 0.012
H17 2.071 -3.231 2.743 -0.001 -0.002 -0.002
H18 0.028 -0.452 1.892 0.050 -0.047 0.045
H19 2.453 1.071 1.248 -0.004 0.021 0.078
H20 0.829 1.758 1.609 0.021 0.006 0.070
H21 0.628 1.060 -2.638 0.044 -0.006 0.218
H22 -1.430 1.065 -3.835 -0.039 0.004 -0.044

## C[Si](C)(C)/C=C\[C@@H]1C[C@H]1CF

Energy above the relaxed shape: 0.362 eV

atom x y z Fx Fy Fz
C1 2.335 -2.845 -0.017 0.551 0.293 1.705
Si2 1.190 -1.395 -0.313 0.657 0.332 0.068
C3 2.067 -0.225 -1.501 0.031 0.591 0.257
C4 -0.406 -2.000 -1.056 0.564 0.396 -0.120
C5 0.914 -0.548 1.337 -0.113 0.112 0.110
C6 0.133 0.549 1.532 1.629 -1.853 2.749
C7 -0.576 1.294 0.561 -0.766 1.100 -1.775
C8 -0.734 2.784 0.766 -1.055 -0.767 0.959
C9 -1.929 1.853 0.908 -0.279 -0.302 0.992
C10 -3.003 1.837 -0.102 0.989 0.565 -2.415
F11 -3.525 0.577 -0.316 -0.269 -0.316 0.511
H12 3.311 -2.529 0.451 -0.932 -0.065 -0.434
H13 1.895 -3.563 0.710 0.192 0.266 -0.634
H14 2.600 -3.335 -0.928 0.015 -0.549 -0.634
H15 1.456 0.696 -1.663 0.534 -0.666 -0.087
H16 2.255 -0.731 -2.450 -0.173 0.130 -0.119
H17 3.062 0.090 -1.122 -0.616 -0.141 -0.045
H18 -0.193 -2.471 -2.010 -0.104 -0.064 -0.195
H19 -1.135 -1.210 -1.186 -0.171 0.139 -0.102
H20 -0.819 -2.731 -0.396 -0.423 -0.578 0.404
H21 1.420 -1.002 2.222 -0.565 0.495 -0.610
H22 0.031 0.861 2.605 -0.059 0.098 -1.055
H23 -0.456 1.012 -0.486 -0.053 -0.084 0.325
H24 -0.756 3.433 -0.067 0.191 0.438 -0.750
H25 -0.364 3.201 1.686 0.165 0.058 0.041
H26 -2.336 1.605 1.900 0.640 0.288 -0.245
H27 -2.580 2.111 -1.101 -0.162 0.072 0.697
H28 -3.799 2.540 0.084 -0.419 0.012 0.402